Isomers of C14H15N3O4S (calculated, isolated molecules, 298.15 K, from a machine-learned potential, ±4 kJ/mol)

isomer	enthalpy above the lowest of these (kJ/mol)
CCOC(=O)c1sc(C(=O)OC)nc1CNc1cccnc1	0.0
CCOc1ncncc1NC(=O)c1cccc(S(C)(=O)=O)c1	7.9